A distorted molecule, computed positions (Å) and forces (meV/Å, ±9). Atoms in the order of the SMILES, hydrogens last

**C=C[C@@H](CC#N)C[C@@H](F)C=C**

Energy above the relaxed shape: 5050 meV

{"atoms": ["C", "C", "C", "C", "C", "N", "C", "C", "F", "C", "C", "H", "H", "H", "H", "H", "H", "H", "H", "H", "H", "H", "H"],
 "positions": [[0.699, 1.959, -1.839], [1.256, 1.01, -1.188], [0.392, -0.206, -1.148], [1.281, -1.518, -1.596], [2.339, -1.716, -0.778], [3.379, -1.946, -0.052], [-0.132, -0.635, 0.346], [-1.032, 0.488, 0.841], [-2.226, 0.533, 0.143], [-1.403, 0.376, 2.278], [-2.65, 0.043, 2.616], [-0.014, 2.1, -2.411], [1.556, 2.852, -1.88], [2.221, 1.025, -0.528], [-0.492, -0.317, -1.62], [1.419, -1.39, -2.517], [0.644, -2.411, -1.442], [0.759, -0.573, 1.021], [-0.653, -1.491, 0.415], [-0.66, 1.593, 0.749], [-0.652, 0.239, 3.151], [-3.503, -0.089, 1.866], [-2.942, -0.153, 3.831]],
 "forces": [[10750.0, 5611.0, 3303.0], [-328.0, -3652.0, 2492.0], [3373.0, -4480.0, 4625.0], [-6134.0, 304.0, 5420.0], [11619.0, -2186.0, 7319.0], [-7897.0, 1824.0, -5311.0], [3230.0, 6012.0, -601.0], [360.0, 2722.0, 891.0], [-135.0, -436.0, -868.0], [360.0, -1881.0, 2239.0], [-2382.0, -698.0, 2697.0], [-7021.0, 484.0, -4907.0], [-2730.0, -1430.0, -119.0], [-1939.0, 104.0, -1639.0], [-2462.0, 805.0, -2623.0], [1861.0, 684.0, -7401.0], [-36.0, 397.0, -335.0], [-697.0, -619.0, -400.0], [-1481.0, -3208.0, -64.0], [227.0, -2127.0, -337.0], [-841.0, 800.0, -1987.0], [1424.0, 393.0, 1323.0], [877.0, 578.0, -3715.0]]}

Bond to hydrogen, length, relaxed length, force on H away from its neighbour:
C1–H12 0.925 1.083 8521
C1–H13 1.238 1.079 -2916
C2–H14 1.169 1.088 -2524
C3–H15 1.008 1.091 3298
C4–H16 0.940 1.088 7617
C4–H17 1.108 1.089 -346
C7–H18 1.120 1.092 -830
C7–H19 1.004 1.093 3498
C8–H20 1.170 1.092 -1911
C10–H21 1.160 1.084 -2135
C11–H22 1.143 1.079 -1975
C11–H23 1.265 1.080 -3861